Calculated enthalpies of homolysis (gas phase, 298.15 K, ±1.8 kJ/mol)

**Fc1cn[nH]c1Br**

bond: radicals formed | enthalpy of homolysis (kJ/mol)
C-F: [F] (fluorine atom) + Brc1[c]cn[nH]1 | 530.3
C-H: Fc1[c]n[nH]c1Br + [H] (hydrogen atom) | 496.2
N-H: FC1=C(Br)[N]N=C1 + [H] (hydrogen atom) | 430.1
C-Br: Fc1[c][nH]nc1 + [Br] (bromine atom) | 361.6

**C=CCC(N)CC(N)=O**

N-H: C=CCC(N)CC([NH])=O + [H] (hydrogen atom) | 479.5
C-H: [CH]=CCC(N)CC(N)=O + [H] (hydrogen atom) | 467.1
C-H: C=[C]CC(N)CC(N)=O + [H] (hydrogen atom) | 451.4
C-C: [CH]=C (vinyl radical) + [CH2]C(N)CC(N)=O | 427.1
N-H: C=CCC([NH])CC(N)=O + [H] (hydrogen atom) | 423.5
C-N: C=CCC(N)C[C]=O + [NH2] (amino radical) | 422.6
C-H: C=CCC(N)[CH]C(N)=O + [H] (hydrogen atom) | 409.3
C-H: C=CC[C](N)CC(N)=O + [H] (hydrogen atom) | 381.4
C-C: [CH2]C(N)CC=C + N[C]=O | 380.9
C-N: C=CC[CH]CC(N)=O + [NH2] (amino radical) | 374.4
C-H: C=C[CH]C(N)CC(N)=O + [H] (hydrogen atom) | 366.9
C-C: C=CC[CH]N + [CH2]C(N)=O | 342.6
C-C: [CH2]C=C (allyl radical) + N[CH]CC(N)=O | 290.2

**CS(=O)(=O)OCO**

O-H: CS(=O)(=O)OC[O] + [H] (hydrogen atom) | 452.4
C-H: [CH2]S(=O)(=O)OCO + [H] (hydrogen atom) | 437.9
C-O: [CH2]OS(C)(=O)=O + [OH] (hydroxyl radical) | 424.2
C-H: CS(=O)(=O)O[CH]O + [H] (hydrogen atom) | 413.6
C-O: CS([O])(=O)=O + [CH2]O | 382.3
O-S: C[S](=O)=O + [O]CO | 335.2
C-S: [CH3] (methyl radical) + O=[S](=O)OCO | 329.6

**Cc1cnns1**

C-H: Cc1[c]nns1 + [H] (hydrogen atom) | 487.2
C-C: [CH3] (methyl radical) + [c]1cnns1 | 459.7
C-H: [CH2]c1cnns1 + [H] (hydrogen atom) | 374.5

**C=CC(CC(N)=O)=NC**

N-H: C=CC(CC([NH])=O)=NC + [H] (hydrogen atom) | 475.9
C-H: [CH]=CC(CC(N)=O)=NC + [H] (hydrogen atom) | 464.3
C-H: C=[C]C(CC(N)=O)=NC + [H] (hydrogen atom) | 427.0
C-N: C=CC(C[C]=O)=NC + [NH2] (amino radical) | 421.5
C-C: [CH]=C (vinyl radical) + CN=[C]CC(N)=O | 415.0
C-H: C=CC([CH]C(N)=O)=NC + [H] (hydrogen atom) | 367.1
C-C: C=C[C]=NC + [CH2]C(N)=O | 348.5
C-H: [CH2]N=C(C=C)CC(N)=O + [H] (hydrogen atom) | 344.5
C-C: [CH2]C(C=C)=NC + N[C]=O | 330.6
C-N: C=CC(=[N])CC(N)=O + [CH3] (methyl radical) | 308.1

**N#CC=CC(F)F**

C-C: [C]#N + [CH]=CC(F)F | 544.1
C-H: N#CC=[C]C(F)F + [H] (hydrogen atom) | 478.7
C-H: N#C[C]=CC(F)F + [H] (hydrogen atom) | 448.9
C-C: [CH]=CC#N + F[CH]F | 439.0
C-F: N#CC=C[CH]F + [F] (fluorine atom) | 417.7
C-H: N#CC=C[C](F)F + [H] (hydrogen atom) | 357.3